## Isomers, computed (isolated molecules, 298.15 K)

### C17H31NO3SSi (±1.4 kJ/mol)

isomer	enthalpy above the lowest of these (kJ/mol)
C[Si](C)(C)[C@H]1CCC[C@H](OC(=O)[C@]23OCN[C@H]2CCCCS3)C1	0.0
C[Si](C)(C)[C@H]1CCC[C@@H](OC(=O)[C@]23OCN[C@H]2CCCCS3)C1	8.8
C[Si](C)(C)[C@H]1CCC[C@@H](OC(=O)[C@]23OCN[C@@H]2CCCCS3)C1	13.8
C[Si](C)(C)[C@H]1CCC[C@H](OC(=O)[C@@]23OCN[C@H]2CCCCS3)C1	14.4

### C17H28N4O2 (±1.4 kJ/mol)

isomer	enthalpy above the lowest of these (kJ/mol)
CCOC(C)(C)c1ccnc([C@H](NC)[C@H]2CCC[C@@H]2/C=N\O)n1	0.0
CCOC(C)(C)c1ccnc([C@H](NC)[C@H]2CCC[C@H]2/C=N\O)n1	4.5
CCOC(C)(C)c1ccnc([C@H](NC)[C@@H]2CCC[C@H]2/C=N\O)n1	6.0
CCOC(C)(C)c1ccnc([C@H](NC)[C@H]2CCC[C@@H]2/C=N/O)n1	9.5

### C9H11NO2 (±0.9 kJ/mol)

isomer	enthalpy above the lowest of these (kJ/mol)
COc1ccc(C/C=N/O)cc1	0.0
COc1ccc(C/C=N\O)cc1	2.6

### C9H19NO2S (±1 kJ/mol)

isomer	enthalpy above the lowest of these (kJ/mol)
CN(C)[C@H]1CCC[C@H](S(C)(=O)=O)C1	0.0
CN(C)[C@H]1CCC[C@@H](S(C)(=O)=O)C1	3.6

### C12H16BrN (±3 kJ/mol)

isomer	enthalpy above the lowest of these (kJ/mol)
Br[C@H]1CCC[C@H](Cc2ccccc2)N1	0.0
BrC1CCN(Cc2ccccc2)CC1	40.3
CN(C)[C@H]1CC[C@@H](Br)c2ccccc21	47.3
Nc1ccc(C[C@H](Br)C2CCC2)cc1	77.9
Nc1ccc([C@H](Br)CC2CCC2)cc1	82.7
Nc1ccc(CC[C@H](Br)C2CC2)cc1	83.7
Nc1ccc([C@H](Br)CCC2CC2)cc1	92.5
BrN1CCC(Cc2ccccc2)CC1	103.7

### C7H11NO6S2 (±1.1 kJ/mol)

isomer	enthalpy above the lowest of these (kJ/mol)
COC(=O)[C@H]1C[C@]1(SC)S(=O)(=O)NC(=O)O	0.0
COC(=O)[C@H]1C[C@@]1(SC)S(=O)(=O)NC(=O)O	4.7